Computed positions (Å), relaxed molecules. Atoms in the order of the SMILES, hydrogens last

COC(=O)/C=C/C=C/C=C\c1ccc(C#N)cc1

{"atoms": ["C", "O", "C", "O", "C", "C", "C", "C", "C", "C", "C", "C", "C", "C", "C", "N", "C", "C", "H", "H", "H", "H", "H", "H", "H", "H", "H", "H", "H", "H", "H"],
 "positions": [[2.777, -5.764, 2.574], [3.037, -4.675, 1.682], [2.058, -3.755, 1.631], [1.042, -3.829, 2.277], [2.405, -2.672, 0.694], [1.562, -1.642, 0.511], [1.819, -0.541, -0.384], [0.947, 0.475, -0.557], [1.215, 1.596, -1.428], [0.371, 2.604, -1.729], [-1.035, 2.734, -1.326], [-1.536, 4.002, -1.007], [-2.857, 4.174, -0.629], [-3.712, 3.071, -0.583], [-5.084, 3.244, -0.201], [-6.191, 3.384, 0.106], [-3.236, 1.805, -0.925], [-1.911, 1.643, -1.297], [2.644, -5.397, 3.588], [1.88, -6.296, 2.267], [3.647, -6.407, 2.509], [3.347, -2.744, 0.17], [0.634, -1.638, 1.073], [2.751, -0.548, -0.938], [0.023, 0.467, 0.008], [2.216, 1.644, -1.841], [0.762, 3.426, -2.317], [-0.875, 4.857, -1.046], [-3.233, 5.154, -0.373], [-3.909, 0.96, -0.91], [-1.559, 0.666, -1.597]]}

Angles: C1–O2–C3 114°, O2–C3–O4 123°, O2–C3–C5 111°, O4–C3–C5 126°, C3–C5–C6 120°, C5–C6–C7 124°, C6–C7–C8 123°, C7–C8–C9 123°, C8–C9–C10 127°, C9–C10–C11 127°, C10–C11–C12 119°, C10–C11–C18 122°, C12–C11–C18 119°, C11–C12–C13 121°, C12–C13–C14 120°, C13–C14–C15 120°, C13–C14–C17 120°, C15–C14–C17 120°, C14–C15–N16 180°, C14–C17–C18 120°, C11–C18–C17 121°

N#CC/C=C\c1cccc(C(N)=O)c1

{"atoms": ["N", "C", "C", "C", "C", "C", "C", "C", "C", "C", "C", "N", "O", "C", "H", "H", "H", "H", "H", "H", "H", "H", "H", "H"],
 "positions": [[-2.351, -1.134, -2.152], [-2.528, -0.754, -1.074], [-2.665, -0.238, 0.291], [-2.135, -1.177, 1.349], [-0.879, -1.161, 1.808], [0.199, -0.312, 1.265], [0.964, 0.511, 2.093], [1.958, 1.319, 1.554], [2.205, 1.313, 0.187], [1.459, 0.487, -0.65], [1.769, 0.507, -2.118], [0.858, -0.076, -2.939], [2.794, 1.014, -2.538], [0.472, -0.329, -0.104], [-2.124, 0.709, 0.324], [-3.718, -0.027, 0.469], [-2.847, -1.866, 1.781], [-0.628, -1.814, 2.635], [0.774, 0.521, 3.159], [2.542, 1.957, 2.203], [2.977, 1.928, -0.252], [-0.065, -0.341, -2.643], [1.038, -0.012, -3.925], [-0.068, -1.026, -0.728]]}

Angles: N1–C2–C3 176°, C2–C3–C4 114°, C3–C4–C5 124°, C4–C5–C6 125°, C5–C6–C7 121°, C5–C6–C14 120°, C7–C6–C14 119°, C6–C7–C8 120°, C7–C8–C9 120°, C8–C9–C10 120°, C9–C10–C11 118°, C9–C10–C14 119°, C11–C10–C14 123°, C10–C11–N12 117°, C10–C11–O13 121°, N12–C11–O13 122°, C6–C14–C10 121°

NC(=O)/C=N/CC1CCC1

{"atoms": ["N", "C", "O", "C", "N", "C", "C", "C", "C", "C", "H", "H", "H", "H", "H", "H", "H", "H", "H", "H", "H", "H"],
 "positions": [[-1.368, -2.96, 1.966], [-0.378, -2.216, 2.497], [0.38, -2.583, 3.378], [-0.25, -0.841, 1.912], [-1.013, -0.457, 0.974], [-0.787, 0.868, 0.427], [-0.246, 0.751, -0.981], [1.194, 0.227, -1.17], [1.371, 1.266, -2.299], [0.18, 2.048, -1.704], [-1.504, -3.899, 2.29], [-1.927, -2.57, 1.229], [0.538, -0.228, 2.354], [-1.744, 1.394, 0.412], [-0.085, 1.444, 1.043], [-0.941, 0.179, -1.597], [1.33, -0.824, -1.411], [1.811, 0.477, -0.305], [1.12, 0.841, -3.269], [2.329, 1.777, -2.372], [-0.53, 2.507, -2.389], [0.52, 2.797, -0.986]]}

Angles: N1–C2–O3 125°, N1–C2–C4 115°, O3–C2–C4 120°, C2–C4–N5 121°, C4–N5–C6 117°, N5–C6–C7 110°, C6–C7–C8 118°, C6–C7–C10 118°, C8–C7–C10 88°, C7–C8–C9 88°, C8–C9–C10 88°, C7–C10–C9 88°

CSCOCS(C)(=O)=O

{"atoms": ["C", "S", "C", "O", "C", "S", "C", "O", "O", "H", "H", "H", "H", "H", "H", "H", "H", "H", "H"],
 "positions": [[1.13, -3.225, -0.014], [0.655, -2.199, 1.389], [-0.6, -1.201, 0.584], [-0.09, -0.346, -0.436], [0.697, 0.706, 0.034], [-0.288, 2.14, 0.474], [-1.074, 2.566, -1.048], [-1.308, 1.722, 1.394], [0.632, 3.179, 0.835], [1.93, -3.878, 0.323], [0.289, -3.83, -0.345], [1.492, -2.607, -0.832], [-1.099, -0.626, 1.363], [-1.317, -1.844, 0.081], [1.266, 0.453, 0.933], [1.379, 1.019, -0.754], [-1.762, 3.375, -0.813], [-0.319, 2.899, -1.755], [-1.612, 1.698, -1.414]]}

Angles: C1–S2–C3 99°, S2–C3–O4 114°, C3–O4–C5 114°, O4–C5–S6 112°, C5–S6–C7 103°, C5–S6–O8 108°, C5–S6–O9 107°, C7–S6–O8 108°, C7–S6–O9 109°, O8–S6–O9 120°

Nc1ccc(C(=O)/C=C/[C@@H](O)S)cc1

{"atoms": ["N", "C", "C", "C", "C", "C", "O", "C", "C", "C", "O", "S", "C", "C", "H", "H", "H", "H", "H", "H", "H", "H", "H", "H", "H"],
 "positions": [[3.791, -2.388, -1.94], [2.843, -1.511, -1.438], [3.212, -0.224, -1.028], [2.277, 0.629, -0.477], [0.946, 0.231, -0.306], [-0.004, 1.207, 0.284], [0.346, 2.353, 0.518], [-1.391, 0.762, 0.59], [-2.29, 1.647, 1.028], [-3.693, 1.296, 1.382], [-3.956, -0.038, 1.034], [-4.01, 1.642, 3.147], [0.584, -1.055, -0.715], [1.516, -1.914, -1.275], [3.433, -3.135, -2.51], [4.61, -1.959, -2.336], [4.239, 0.097, -1.145], [2.556, 1.626, -0.166], [-1.678, -0.268, 0.462], [-2.002, 2.682, 1.157], [-4.379, 1.981, 0.873], [-4.775, -0.293, 1.466], [-2.964, 0.939, 3.6], [-0.434, -1.399, -0.615], [1.217, -2.907, -1.586]]}

Angles: N1–C2–C3 121°, N1–C2–C14 121°, C3–C2–C14 119°, C2–C3–C4 120°, C3–C4–C5 121°, C4–C5–C6 118°, C4–C5–C13 118°, C6–C5–C13 124°, C5–C6–O7 121°, C5–C6–C8 119°, O7–C6–C8 121°, C6–C8–C9 120°, C8–C9–C10 124°, C9–C10–O11 110°, C9–C10–S12 110°, O11–C10–S12 113°, C5–C13–C14 121°, C2–C14–C13 120°

N/C=C\C=N\C1CC1

{"atoms": ["N", "C", "C", "C", "N", "C", "C", "C", "H", "H", "H", "H", "H", "H", "H", "H", "H", "H"],
 "positions": [[1.495, 1.666, -1.227], [1.84, 2.09, 0.008], [1.333, 1.592, 1.166], [0.38, 0.516, 1.222], [-0.096, -0.077, 0.181], [-1.022, -1.131, 0.412], [-0.997, -2.286, -0.551], [-2.13, -1.301, -0.59], [1.984, 2.0, -2.031], [0.86, 0.879, -1.282], [2.564, 2.894, 0.042], [1.667, 2.022, 2.096], [0.061, 0.198, 2.22], [-1.252, -1.355, 1.45], [-0.26, -2.23, -1.336], [-1.187, -3.273, -0.158], [-2.145, -0.591, -1.402], [-3.095, -1.614, -0.224]]}

Angles: N1–C2–C3 125°, C2–C3–C4 124°, C3–C4–N5 124°, C4–N5–C6 117°, N5–C6–C7 117°, N5–C6–C8 117°, C7–C6–C8 60°, C6–C7–C8 60°, C6–C8–C7 60°